Conformers of CC(=O)/C=C(/O)Cl, calculated (isolated molecules, atoms numbered as in the SMILES, hydrogens last, ±0.1 kcal/mol)

conformer	shape	relative energy (kcal/mol)
1	C1-C2-C4-C5 -180°; C4-C5-O6-H12 -179°	0.00
2	C1-C2-C4-C5 1°; C4-C5-O6-H12 -179°	0.73

12
CC(=O)/C=C(/O)Cl conformer 1, 0.00 kcal/mol
C -0.288 -2.050 -0.341
C 0.513 -0.802 -0.063
O 1.721 -0.836 0.062
C -0.290 0.429 0.038
C 0.176 1.663 0.271
O -0.662 2.711 0.344
Cl 1.824 2.068 0.502
H 0.378 -2.903 -0.403
H -1.020 -2.206 0.452
H -0.839 -1.938 -1.275
H -1.361 0.353 -0.086
H -0.149 3.509 0.501

12
CC(=O)/C=C(/O)Cl conformer 2, 0.73 kcal/mol
C 1.123 1.313 -0.466
C -0.071 0.629 -1.079
O -0.476 0.969 -2.177
C -0.786 -0.462 -0.396
C -0.584 -1.037 0.796
O -1.382 -2.037 1.213
Cl 0.648 -0.630 1.933
H 0.863 1.771 0.487
H 1.923 0.599 -0.277
H 1.464 2.073 -1.161
H -1.618 -0.863 -0.959
H -1.104 -2.324 2.086